# Computed bond lengths and angles (gas phase, atoms numbered as in the SMILES, hydrogens last)

## CC(=O)Oc1ccccc1C(F)(F)F

bond: length (Å)
C1-C2: 1.495
C2=O3: 1.196
C2-O4: 1.372
O4-C5: 1.385
C5:C6: 1.383
C6:C7: 1.389
C7:C8: 1.390
C8:C9: 1.389
C9:C10: 1.390
C10-C11: 1.502
C11-F12: 1.336
C11-F13: 1.338
C11-F14: 1.340
C10:C5: 1.391

angle: value (degrees)
C1-C2-O3: 127.0
C1-C2-O4: 109.8
O3-C2-O4: 123.1
C2-O4-C5: 116.3
O4-C5-C6: 120.3
O4-C5-C10: 118.6
C6-C5-C10: 121.0
C5-C6-C7: 119.3
C6-C7-C8: 120.3
C7-C8-C9: 120.0
C8-C9-C10: 120.1
C9-C10-C11: 120.8
C9-C10-C5: 119.3
C11-C10-C5: 119.9

## CC(=O)Oc1cccc(N)c1N(C)C

bond: length (Å)
C1-C2: 1.498
C2=O3: 1.198
C2-O4: 1.362
O4-C5: 1.396
C5:C6: 1.386
C6:C7: 1.387
C7:C8: 1.388
C8:C9: 1.394
C9-N10: 1.390
C9:C11: 1.409
C11-N12: 1.423
N12-C13: 1.457
N12-C14: 1.454
C11:C5: 1.392

angle: value (degrees)
C1-C2-O3: 126.2
C1-C2-O4: 110.0
O3-C2-O4: 123.8
C2-O4-C5: 117.2
O4-C5-C6: 118.9
O4-C5-C11: 118.4
C6-C5-C11: 122.6
C5-C6-C7: 118.6
C6-C7-C8: 120.5
C7-C8-C9: 120.4
C8-C9-N10: 121.6
C8-C9-C11: 120.0
N10-C9-C11: 118.4
C9-C11-N12: 116.9

## FC(F)(F)c1ccc2nocc2c1

bond: length (Å)
F1-C2: 1.340
C2-F3: 1.334
C2-F4: 1.340
C2-C5: 1.498
C5:C6: 1.440
C6:C7: 1.359
C7:C8: 1.427
C8:N9: 1.321
N9:O10: 1.391
O10:C11: 1.333
C11:C12: 1.367
C12:C13: 1.422
C13:C5: 1.360
C12:C8: 1.428

angle: value (degrees)
F1-C2-F3: 107.4
F1-C2-F4: 106.6
F1-C2-C5: 111.3
F3-C2-F4: 107.4
F3-C2-C5: 112.6
F4-C2-C5: 111.4
C2-C5-C6: 116.9
C2-C5-C13: 120.7
C6-C5-C13: 122.4
C5-C6-C7: 121.8
C6-C7-C8: 117.3
C7-C8-N9: 127.2
C7-C8-C12: 120.6
N9-C8-C12: 112.1